## Calculated heats of reaction (isolated molecules, 298.15 K, ±0.7 kcal/mol)

reaction,type,ΔH (kcal/mol),ΔG (kcal/mol),log10 K
C=CC(OC(=O)CC=O)c1ccc(N)cc1 + methane (C) ⇌ propene (C=CC) + Nc1ccc(COC(=O)CC=O)cc1,exchange of groups with methane,4.4,2.3,-1.7
O=C(O)C1CC(c2ccccc2)CO1 + nitric acid (O[N+](=O)[O-]) ⇌ O=C(O)C1CC(c2cccc([N+](=O)[O-])c2)CO1 + water (O),nitration of the aromatic ring with nitric acid,-29.2,-27.6,20.2
NC(O)(CCO)OC(F)(F)F + chlorine (ClCl) ⇌ NC(O)(CC(O)Cl)OC(F)(F)F + hydrogen chloride (Cl),chlorination of a saturated carbon,-30.9,-30.2,22.2
CS(=O)(=O)c1cnc(C2CC2)cn1 + hydrogen ([H][H]) ⇌ CCCc1cnc(S(C)(=O)=O)cn1,opening of the three-membered ring with hydrogen,-33.9,-26.4,19.4
NCNC(=O)OCCO + water (O) ⇌ NCNC(=O)O + ethylene glycol (OCCO),hydrolysis of the C(=O)-O bond,2.7,1.0,-0.8
CN(C)N1CCC(Cl)C1 + chlorine (ClCl) ⇌ CN(C)N1CCC(Cl)C1Cl + hydrogen chloride (Cl),chlorination of a saturated carbon,-35.6,-35.3,25.9
C=C(C)N1CC1 + water (O) ⇌ CC(CO)N1CC1,addition of water to the C=C bond,-6.8,4.6,-3.4
COc1cc(Br)cc(C2CC2)c1 + chlorine (ClCl) ⇌ COc1cc(Br)cc(C2CC2Cl)c1 + hydrogen chloride (Cl),chlorination of a saturated carbon,-27.9,-27.3,20.0
CC#CCSCCCl + water (O) ⇌ CC#CCSCCO + hydrogen chloride (Cl),exchange of chlorine for hydroxyl,4.7,5.5,-4.0
C#CCCC(C)OC + methane (C) ⇌ acetylene (C#C) + CCCC(C)OC,exchange of groups with methane,8.1,7.8,-5.7
C=Cc1nc2ccc(S(C)(=O)=O)cc2[nH]1 + bromine (BrBr) ⇌ CS(=O)(=O)c1ccc2nc(C(Br)CBr)[nH]c2c1,addition of bromine to the C=C bond,-24.6,-12.6,9.3